Tautomeric equilibria (computed, isolated molecules, 298.15 K, from a machine-learned potential, ±2 kJ/mol)

tautomer A: tautomer B, ΔH (A to B) (kJ/mol), ΔG (A to B) (kJ/mol)
C=C(O)c1csc(C(C)(C)C)n1: CC(=O)c1csc(C(C)(C)C)n1, -45, -48
CC(O)=COCc1ccncc1: CC(=O)COCc1ccncc1, -28, -33
C=C(O)COCc1ccncc1: CC(=O)COCc1ccncc1, -40, -46
CC(C)CN=C(O)c1cccc(C(=O)O)c1: CC(C)CNC(=O)c1cccc(C(=O)O)c1, -57, -57
O=[N+]([O-])N1CCOC(=C(O)O)C1: O=C(O)C1CN([N+](=O)[O-])CCO1, -93, -90